## Electron affinities of radicals, calculated (isolated molecules, 298.15 K, from a machine-learned potential, ±3 kJ/mol)

radical,anion,electron affinity (kJ/mol)
COC(Cc1ccc([NH])cc1)(OC)OC(F)(F)F,COC(Cc1ccc([NH-])cc1)(OC)OC(F)(F)F,178